Calculated electron affinities of radicals (gas phase, 298.15 K, from a machine-learned potential, ±2 kJ/mol)

radical,anion,electron affinity (kJ/mol)
C=C[C](O)S(C)(=O)=O,C=C[C-](O)S(C)(=O)=O,160.8
[CH2]S(=O)(=O)C(O)C=C,C=CC(O)S([CH2-])(=O)=O,244.7
C#CC(OC[O])(c1cccnn1)C1CCCC1,C#CC(OC[O-])(c1cccnn1)C1CCCC1,269.1
[C]#CC(OCO)(c1cccnn1)C1CCCC1,[C-]#CC(OCO)(c1cccnn1)C1CCCC1,359.1